## Enthalpies of isomers of C13H16ClN, computed (gas phase, 298.15 K, ±3 kJ/mol)

{"isomer": "C=C[C@H](CCl)N/C=C/Cc1ccccc1", "delta_h_relative_to_the_lowest_isomer_listed_kj_per_mol": 0}
{"isomer": "CN(/C=C/c1ccc(Cl)cc1)CC1CC1", "delta_h_relative_to_the_lowest_isomer_listed_kj_per_mol": 34}
{"isomer": "CN(/C=C/C1CC1)Cc1ccc(Cl)cc1", "delta_h_relative_to_the_lowest_isomer_listed_kj_per_mol": 50}